**Geometry and vibrations, computed (isolated molecules, Å, at the energy minimum)**

COc1ccc(-c2ccc([N+](=O)[O-])cc2)[nH]1, C11H10N2O3:

Frequencies (harmonic, cm-1): 34, 48, 63, 76, 93, 160, 204, 215, 234, 274, 290, 343, 398, 414, 432, 486, 502, 532, 561, 637, 646, 672, 675, 700, 727, 750, 768, 832, 842, 865, 867, 939, 980, 993, 1002, 1030, 1060, 1075, 1099, 1127, 1136, 1188, 1205, 1217, 1264, 1285, 1318, 1338, 1347, 1381, 1412, 1460, 1473, 1492, 1501, 1518, 1525, 1572, 1578, 1633, 1648, 1658, 3033, 3104, 3171, 3187, 3202, 3234, 3234, 3252, 3276, 3679
Zero-point energy: 124.6 kcal/mol
Entropy at 298.15 K (vibrations below 60 cm^-1 counted as 60): 493.3 J/(mol K)
Rotational constants (GHz): 2.268, 0.196, 0.182

26
C11H10N2O3
C -1.2706 3.5484 3.3556
O -1.3724 2.2071 2.8997
C -0.6492 1.9571 1.7961
C 0.1649 2.7327 1.0035
C 0.6220 1.8808 -0.0404
C 0.0817 0.6282 0.1481
C 0.2410 -0.5970 -0.6112
C -0.0913 -1.8466 -0.0704
C 0.0661 -3.0109 -0.8060
C 0.5687 -2.9230 -2.0939
N 0.7403 -4.1468 -2.8752
O 1.1755 -4.0380 -4.0133
O 0.4388 -5.2075 -2.3451
C 0.9156 -1.7040 -2.6622
C 0.7444 -0.5500 -1.9202
N -0.6886 0.6940 1.2976
H -1.8945 3.6172 4.2391
H -1.6281 4.2392 2.5916
H -0.2374 3.7865 3.6099
H 0.4101 3.7681 1.1518
H 1.3040 2.1552 -0.8262
H -0.4513 -1.9224 0.9464
H -0.1813 -3.9769 -0.3949
H 1.3004 -1.6762 -3.6692
H 0.9890 0.4056 -2.3607
H -1.2979 -0.0207 1.6494

COc1ccc(-c2ccc[nH]2)cc1, C11H11NO:

Frequencies (harmonic, cm-1): 52, 64, 107, 111, 202, 248, 270, 308, 380, 422, 427, 484, 506, 535, 617, 625, 644, 679, 719, 734, 803, 810, 825, 846, 876, 895, 935, 952, 972, 1028, 1049, 1064, 1086, 1128, 1129, 1149, 1183, 1197, 1213, 1270, 1291, 1314, 1335, 1338, 1431, 1447, 1475, 1481, 1500, 1507, 1518, 1551, 1614, 1629, 1669, 3021, 3089, 3157, 3173, 3188, 3206, 3221, 3246, 3259, 3277, 3683
Zero-point energy: 123.2 kcal/mol
Entropy at 298.15 K (vibrations below 60 cm^-1 counted as 60): 433.9 J/(mol K)
Rotational constants (GHz): 3.176, 0.366, 0.333

24
C11H11NO
C 1.1071 3.3720 -2.7223
O 1.0906 3.2316 -1.3155
C 0.6776 2.0324 -0.8243
C 0.2761 0.9542 -1.6083
C -0.1194 -0.2327 -0.9969
C -0.1376 -0.3685 0.3892
C -0.5696 -1.6177 1.0096
C -1.4481 -2.5891 0.5759
C -1.5107 -3.5944 1.5765
C -0.6698 -3.2126 2.5924
N -0.1138 -2.0109 2.2434
C 0.2617 0.7323 1.1591
C 0.6693 1.9136 0.5658
H 0.1094 3.2395 -3.1442
H 1.7921 2.6574 -3.1818
H 1.4517 4.3816 -2.9190
H 0.2788 1.0157 -2.6853
H -0.4048 -1.0734 -1.6144
H -2.0065 -2.5578 -0.3436
H -2.1107 -4.4871 1.5596
H -0.4218 -3.6903 3.5226
H 0.6008 -1.5350 2.7608
H 0.2263 0.6762 2.2394
H 0.9713 2.7630 1.1613

COc1ccc(C#N)[nH]1, C6H6N2O:

Frequencies (harmonic, cm-1): 74, 134, 149, 202, 250, 304, 435, 440, 480, 550, 605, 632, 678, 682, 755, 854, 984, 1009, 1062, 1094, 1188, 1209, 1242, 1269, 1320, 1431, 1470, 1490, 1503, 1518, 1561, 1638, 2272, 3036, 3109, 3174, 3266, 3282, 3680
Zero-point energy: 71.5 kcal/mol
Entropy at 298.15 K (vibrations below 60 cm^-1 counted as 60): 373.6 J/(mol K)
Rotational constants (GHz): 6.012, 0.904, 0.790

15
C6H6N2O
C -0.4292 1.2344 2.3346
O -0.2550 -0.0637 1.7829
C -0.0615 -0.0688 0.4573
C 0.0006 0.9288 -0.4924
C 0.2285 0.2822 -1.7350
C 0.2969 -1.0702 -1.4986
C 0.5066 -2.1526 -2.3827
N 0.6768 -3.0533 -3.0938
N 0.1159 -1.2712 -0.1417
H -1.3047 1.7184 1.9015
H -0.5729 1.0927 3.3992
H 0.4549 1.8463 2.1558
H -0.1072 1.9837 -0.3223
H 0.3332 0.7482 -2.6982
H 0.1171 -2.1549 0.3333

COc1ccc(C(C)(C)C)[nH]1, C9H15NO:

Frequencies (harmonic, cm-1): 42, 69, 130, 148, 206, 230, 253, 275, 280, 293, 310, 340, 353, 398, 435, 442, 533, 595, 645, 677, 698, 740, 816, 838, 942, 956, 962, 972, 1006, 1045, 1052, 1059, 1099, 1156, 1189, 1219, 1240, 1245, 1277, 1286, 1320, 1399, 1399, 1428, 1430, 1472, 1485, 1488, 1492, 1499, 1501, 1508, 1510, 1520, 1522, 1584, 1645, 3024, 3026, 3027, 3034, 3094, 3096, 3100, 3110, 3112, 3116, 3117, 3162, 3254, 3272, 3684
Zero-point energy: 142.8 kcal/mol
Entropy at 298.15 K (vibrations below 60 cm^-1 counted as 60): 444.3 J/(mol K)
Rotational constants (GHz): 2.637, 0.602, 0.551

26
C9H15NO
C 1.3811 1.7995 -3.6529
O 1.0925 0.6027 -2.9519
C 0.6357 0.8163 -1.6996
C 0.3872 1.9440 -0.9635
C -0.0887 1.4845 0.3093
C -0.1119 0.1149 0.2987
C -0.5092 -0.8947 1.3370
C 0.6799 -1.8025 1.6701
C -1.6691 -1.7530 0.8202
C -0.9522 -0.1695 2.6035
N 0.3391 -0.2814 -0.9495
H 1.7337 1.5030 -4.6345
H 0.4845 2.4133 -3.7492
H 2.1548 2.3692 -3.1359
H 0.5243 2.9621 -1.2787
H -0.3798 2.1086 1.1358
H 1.5165 -1.2165 2.0494
H 0.3952 -2.5347 2.4273
H 1.0229 -2.3501 0.7910
H -2.5309 -1.1305 0.5821
H -1.3896 -2.3008 -0.0809
H -1.9644 -2.4834 1.5751
H -1.2377 -0.8963 3.3645
H -1.8098 0.4733 2.4060
H -0.1459 0.4452 3.0035
H 0.4417 -1.2233 -1.2771

COc1ccc(C(C)C)[nH]1, C8H13NO:

Frequencies (harmonic, cm-1): 40, 69, 127, 146, 206, 228, 244, 263, 283, 329, 399, 420, 466, 488, 642, 644, 683, 696, 740, 813, 893, 930, 968, 978, 1006, 1051, 1075, 1098, 1138, 1177, 1189, 1212, 1242, 1268, 1296, 1342, 1354, 1402, 1420, 1444, 1472, 1491, 1498, 1498, 1499, 1508, 1514, 1519, 1592, 1649, 3026, 3028, 3030, 3050, 3094, 3096, 3104, 3121, 3123, 3162, 3245, 3272, 3684
Zero-point energy: 125.4 kcal/mol
Entropy at 298.15 K (vibrations below 60 cm^-1 counted as 60): 424.3 J/(mol K)
Rotational constants (GHz): 3.165, 0.708, 0.663

23
C8H13NO
C -0.3554 3.6731 1.3978
O -0.2115 2.7992 0.2923
C -0.1483 1.4986 0.6478
C -0.1888 0.8449 1.8508
C -0.0703 -0.5505 1.5414
C 0.0356 -0.6889 0.1846
C 0.1781 -1.9027 -0.6740
C 1.4981 -1.9025 -1.4457
C -1.0033 -2.0644 -1.6312
N -0.0139 0.5851 -0.3548
H -1.2762 3.4555 1.9408
H -0.3936 4.6780 0.9922
H 0.4945 3.5773 2.0753
H -0.2884 1.2913 2.8231
H -0.0662 -1.3627 2.2483
H 0.1824 -2.7523 0.0119
H 2.3462 -1.8132 -0.7692
H 1.5376 -1.0660 -2.1460
H 1.6072 -2.8203 -2.0238
H -1.0446 -1.2351 -2.3399
H -0.9096 -2.9848 -2.2076
H -1.9462 -2.0874 -1.0877
H 0.0367 0.8276 -1.3262

COc1ccc(C2CC2)[nH]1, C8H11NO:

Frequencies (harmonic, cm-1): 47, 71, 135, 150, 204, 255, 284, 351, 412, 422, 537, 601, 645, 677, 688, 741, 798, 819, 838, 897, 936, 988, 1006, 1053, 1053, 1081, 1089, 1106, 1134, 1189, 1199, 1205, 1219, 1239, 1264, 1293, 1389, 1442, 1470, 1472, 1499, 1499, 1513, 1520, 1595, 1651, 3027, 3095, 3140, 3147, 3156, 3164, 3236, 3249, 3250, 3272, 3685
Zero-point energy: 111.6 kcal/mol
Entropy at 298.15 K (vibrations below 60 cm^-1 counted as 60): 404.7 J/(mol K)
Rotational constants (GHz): 4.440, 0.686, 0.621

21
C8H11NO
C -0.5919 -1.6875 -3.4155
O -0.7323 -1.8552 -2.0159
C -0.1593 -0.8659 -1.2998
C 0.5185 0.2759 -1.6409
C 0.8658 0.9104 -0.4038
C 0.3910 0.1433 0.6256
C 0.4622 0.3031 2.0866
C -0.7416 0.8194 2.8413
C 0.4708 1.6870 2.6655
N -0.2369 -0.9516 0.0566
H -1.0829 -2.5368 -3.8771
H 0.4622 -1.6699 -3.6955
H -1.0676 -0.7612 -3.7407
H 0.7421 0.6192 -2.6343
H 1.4158 1.8287 -0.2903
H 1.0617 -0.4286 2.6141
H -0.9374 0.4101 3.8205
H -1.6149 1.0637 2.2559
H 0.3956 2.5092 1.9711
H 1.0968 1.8658 3.5256
H -0.7179 -1.6791 0.5511